Conformers, computed (gas phase, atoms numbered as in the SMILES, hydrogens last, from a machine-learned potential, ±0.1 kcal/mol)

C#CCSCc1ccc(C#N)cc1:

conformer,shape,relative energy (kcal/mol)
1,C2-C3-S4-C5 -59°; C3-S4-C5-C6 -61°; S4-C5-C6-C7 108°,0.00
2,C2-C3-S4-C5 -60°; C3-S4-C5-C6 -179°; S4-C5-C6-C7 88°,1.92
3,C2-C3-S4-C5 81°; C3-S4-C5-C6 -60°; S4-C5-C6-C7 -66°,2.00
4,C2-C3-S4-C5 179°; C3-S4-C5-C6 61°; S4-C5-C6-C7 66°,2.34
5,C2-C3-S4-C5 180°; C3-S4-C5-C6 -180°; S4-C5-C6-C7 89°,3.46

C#CCSCc1ccc(Cl)cc1:

conformer,shape,relative energy (kcal/mol)
1,C2-C3-S4-C5 -60°; C3-S4-C5-C6 -60°; S4-C5-C6-C7 108°,0.00
2,C2-C3-S4-C5 61°; C3-S4-C5-C6 -177°; S4-C5-C6-C7 -90°,1.88
3,C2-C3-S4-C5 79°; C3-S4-C5-C6 -62°; S4-C5-C6-C7 114°,2.15
4,C2-C3-S4-C5 -179°; C3-S4-C5-C6 -60°; S4-C5-C6-C7 113°,2.20
5,C2-C3-S4-C5 -180°; C3-S4-C5-C6 -180°; S4-C5-C6-C7 89°,3.36

C#CCSCc1ccc(F)cc1:

conformer,shape,relative energy (kcal/mol)
1,C2-C3-S4-C5 -61°; C3-S4-C5-C6 -60°; S4-C5-C6-C7 108°,0.00
2,C2-C3-S4-C5 60°; C3-S4-C5-C6 179°; S4-C5-C6-C7 90°,1.85
3,C2-C3-S4-C5 -179°; C3-S4-C5-C6 -60°; S4-C5-C6-C7 113°,2.17
4,C2-C3-S4-C5 -80°; C3-S4-C5-C6 62°; S4-C5-C6-C7 63°,2.23
5,C2-C3-S4-C5 -180°; C3-S4-C5-C6 180°; S4-C5-C6-C7 89°,3.30